Proton affinities, calculated (isolated molecules, 298.15 K, ±0.02 eV):

**O=[N+]([O-])C1NCCCO1**

ion formed,atom,proton affinity (eV)
O=[N+]([O-])C1[NH2+]CCCO1,N,9.060
O=[N+]([O-])C1NCCC[OH+]1,O,7.984

**O=C(CC(F)(F)F)CC(F)(F)F**

ion formed,atom,proton affinity (eV)
[OH+]=C(CC(F)(F)F)CC(F)(F)F,O,7.723

**CC(=O)NCCc1cccc(Br)c1**

ion formed,atom,proton affinity (eV)
CC(=[OH+])NCCc1cccc(Br)c1,O,9.437

**COCCC(O)(NC(C)=O)OC**

ion formed,atom,proton affinity (eV)
COCCC(O)(NC(C)=[OH+])OC,O,9.399

**CC(=O)NCC=NCC=O**

ion formed,atom,proton affinity (eV)
CC(=O)NCC=[NH+]CC=O,N,9.808
CC(=[OH+])NCC=NCC=O,O,9.689
CC(=O)NCC=NCC=[OH+],O,9.019

**C#CC1(NC(=O)NC(Sc2nnsn2)C(F)F)CCCCC1**

ion formed,atom,proton affinity (eV)
C#CC1(NC(=[OH+])NC(Sc2nnsn2)C(F)F)CCCCC1,O,9.408
C#CC1(NC(=O)NC(Sc2n[nH+]sn2)C(F)F)CCCCC1,N,8.647
C#CC1(NC(=O)NC([SH+]c2nnsn2)C(F)F)CCCCC1,S,8.345

**COc1cncc([N+](=O)[O-])c1**

ion formed,atom,proton affinity (eV)
COc1c[nH+]cc([N+](=O)[O-])c1,N,9.219
C[OH+]c1cncc([N+](=O)[O-])c1,O,7.375